**Conformers of CCOc1cccc(CSC2CCC2)n1, calculated (isolated molecules, atoms numbered as in the SMILES, hydrogens last, ±0.4 kJ/mol)**

| conformer | shape | energy above the lowest (kJ/mol) |
| --- | --- | --- |
| 1 | C1-C2-O3-C4 80°; C2-O3-C4-C5 -177°; C7-C8-C9-S10 74°; C8-C9-S10-C11 55°; C9-S10-C11-C12 -88° | 0.00 |
| 2 | C1-C2-O3-C4 178°; C2-O3-C4-C5 -180°; C7-C8-C9-S10 -71°; C8-C9-S10-C11 -55°; C9-S10-C11-C12 -169° | 0.40 |
| 3 | C1-C2-O3-C4 -178°; C2-O3-C4-C5 -179°; C7-C8-C9-S10 78°; C8-C9-S10-C11 61°; C9-S10-C11-C12 69° | 0.74 |
| 4 | C1-C2-O3-C4 81°; C2-O3-C4-C5 -179°; C7-C8-C9-S10 -85°; C8-C9-S10-C11 -65°; C9-S10-C11-C12 -68° | 2.08 |
| 5 | C1-C2-O3-C4 178°; C2-O3-C4-C5 -178°; C7-C8-C9-S10 103°; C8-C9-S10-C11 -65°; C9-S10-C11-C12 -69° | 3.46 |